Distorted molecules: calculated positions (Å), displacements from the relaxed shape (Å), forces (kcal/mol/Å, ±0.2) and work on the way back, half of force times distance (kcal/mol); atoms in the order of the SMILES, hydrogens last

**C=C(CO/C=C\C#CC)c1ccncc1**

atom	x (Å)	y (Å)	z (Å)	dx (Å)	dy (Å)	dz (Å)	Fx (kcal/mol/Å)	Fy (kcal/mol/Å)	Fz (kcal/mol/Å)	work (kcal/mol)
C1	2.173	0.923	-0.913	0.033	-0.041	-0.048	-66.6	111.6	59.6	4.8
C2	0.792	0.937	-0.827	-0.016	0.030	-0.034	53.1	-33.0	-22.3	0.5
C3	-0.033	2.048	-0.244	-0.031	-0.006	-0.005	61.6	20.1	4.1	1.0
O4	0.725	3.054	0.497	-0.057	0.073	0.002	0.7	-43.9	6.1	1.6
C5	1.170	2.645	1.724	0.022	-0.018	-0.032	1.1	27.1	23.6	0.6
C6	0.928	1.584	2.540	0.034	0.003	0.026	-11.5	17.2	-52.1	0.8
C7	0.178	0.442	2.233	0.024	0.037	0.025	-31.9	-47.7	-7.7	1.4
C8	-0.489	-0.574	2.057	-0.027	0.046	0.035	23.7	9.4	-8.4	0.3
C9	-1.172	-1.852	1.736	0.044	-0.010	-0.025	-83.8	92.2	31.6	2.7
C10	0.041	-0.235	-1.402	0.001	0.025	-0.131	11.9	19.6	58.0	3.5
C11	0.536	-1.560	-1.253	-0.045	-0.013	0.018	94.8	134.1	24.7	2.8
C12	-0.132	-2.523	-1.702	0.057	0.087	0.016	-110.1	-202.8	-46.0	12.3
N13	-1.452	-2.527	-2.122	-0.003	-0.033	0.030	34.3	42.1	7.2	0.6
C14	-1.901	-1.284	-2.086	0.063	-0.021	0.059	-122.8	-16.1	-53.2	5.3
C15	-1.285	-0.115	-1.729	-0.010	0.018	-0.011	40.4	-13.3	0.3	0.3
H16	2.726	0.139	-1.253	0.013	-0.018	0.044	29.5	-43.4	-24.3	0.0
H17	2.690	1.881	-0.476	0.014	0.055	0.022	-16.8	-50.0	-21.9	1.7
H18	-0.427	2.629	-1.003	0.000	-0.010	0.052	-21.9	24.3	-40.1	1.2
H19	-0.813	1.715	0.347	0.005	0.036	-0.030	-33.3	-22.5	28.8	0.9
H20	1.716	3.482	2.171	-0.023	0.018	-0.003	-0.2	-8.6	-5.4	0.1
H21	1.308	1.626	3.508	-0.017	-0.002	0.003	19.0	6.8	30.4	0.1
H22	-0.589	-2.661	1.763	-0.035	0.045	0.036	57.4	-67.4	-7.0	2.6
H23	-1.781	-1.750	0.822	-0.050	0.026	0.020	12.3	-5.3	5.9	0.3
H24	-1.913	-1.985	2.577	0.045	0.026	0.039	11.2	-1.7	-19.2	0.1
H25	1.531	-1.759	-0.907	-0.047	-0.033	-0.010	6.9	6.3	6.4	0.3
H26	0.183	-3.601	-1.650	-0.037	0.012	0.066	8.7	30.6	0.5	0.0
H27	-3.008	-1.169	-2.502	-0.023	0.004	-0.004	50.1	-7.2	25.3	0.6
H28	-1.766	0.815	-1.718	0.004	-0.013	0.030	-17.7	21.6	-4.9	0.2

Sum of the work: 46.9 kcal/mol. Energy above the relaxed shape: 45.6 kcal/mol

**c1ccc(-c2ncccn2)cc1**

atom	x (Å)	y (Å)	z (Å)	dx (Å)	dy (Å)	dz (Å)	Fx (kcal/mol/Å)	Fy (kcal/mol/Å)	Fz (kcal/mol/Å)	work (kcal/mol)
C1	-2.607	-1.091	-2.007	-0.098	0.005	-0.012	148.2	59.4	104.0	7.7
C2	-2.803	-0.753	-0.641	-0.042	0.032	0.021	16.0	-5.3	-33.7	0.8
C3	-1.689	-0.305	0.146	0.047	0.027	-0.010	-25.3	-17.6	-55.4	0.6
C4	-0.396	-0.151	-0.374	0.047	0.036	-0.021	-28.6	-5.9	37.5	1.2
C5	0.717	0.250	0.547	0.064	-0.042	0.027	-13.8	-8.5	-69.0	1.2
N6	0.371	0.559	1.779	0.023	-0.013	-0.015	3.2	3.7	4.0	0.0
C7	1.353	1.001	2.520	0.008	0.007	-0.048	34.1	5.1	49.1	1.0
C8	2.711	1.152	2.131	0.070	0.008	0.031	-81.1	-24.9	-59.5	3.9
C9	2.892	0.849	0.788	0.044	0.019	0.022	-52.7	-24.4	3.6	1.4
N10	1.920	0.332	-0.050	0.050	-0.073	-0.020	21.3	26.8	50.3	0.9
C11	-0.212	-0.455	-1.708	-0.018	0.044	-0.017	32.5	-2.2	24.9	0.6
C12	-1.221	-0.940	-2.442	0.002	0.011	0.064	-71.6	-25.7	-99.3	3.4
H13	-3.278	-1.434	-2.627	0.030	0.016	0.003	-81.9	-38.3	-68.0	1.6
H14	-3.823	-0.876	-0.270	-0.064	0.020	-0.009	12.5	5.3	10.1	0.4
H15	-1.916	-0.124	1.132	0.004	-0.035	-0.060	-1.1	12.5	49.7	1.7
H16	1.069	1.185	3.549	-0.022	-0.033	-0.047	2.5	5.4	1.6	0.2
H17	3.492	1.481	2.703	0.050	-0.006	-0.034	33.9	18.8	35.3	-0.2
H18	3.822	0.979	0.378	-0.007	0.061	0.063	48.6	3.6	-27.7	0.9
H19	0.799	-0.451	-2.040	-0.009	-0.068	0.036	10.3	5.2	-14.9	0.5
H20	-1.025	-1.162	-3.586	-0.004	0.029	-0.046	-6.8	6.9	57.2	1.2

Sum of the work: 28.9 kcal/mol. Energy above the relaxed shape: 28.8 kcal/mol